# Geometry and vibrations of NS(=O)(=O)CO[C@@H]1N[C@@H]2CCCN[C@H]2[C@H]1Br, C8H16BrN3O3S (computed, isolated molecules, Å, at the energy minimum)

Vibrational wavenumbers, cm⁻¹: 40, 41, 86, 100, 116, 126, 167, 194, 211, 227, 251, 294, 326, 350, 355, 387, 397, 441, 464, 490, 497, 528, 567, 578, 605, 663, 702, 727, 753, 802, 840, 865, 897, 904, 911, 926, 945, 985, 991, 1002, 1054, 1073, 1080, 1117, 1130, 1144, 1148, 1170, 1172, 1191, 1202, 1217, 1240, 1268, 1272, 1294, 1307, 1334, 1345, 1350, 1368, 1377, 1386, 1393, 1395, 1404, 1421, 1451, 1468, 1482, 1491, 1499, 1506, 1560, 2985, 2999, 3025, 3026, 3032, 3033, 3078, 3084, 3088, 3102, 3151, 3169, 3463, 3498, 3572, 3626
Zero-point energy: 7.190 eV
Entropy at 298.15 K (vibrations below 60 cm^-1 counted as 60): 524.3 J/(mol K)
Rotational constants (GHz): 0.567, 0.235, 0.186

32
NS(=O)(=O)CO[C@@H]1N[C@@H]2CCCN[C@H]2[C@H]1Br C8H16BrN3O3S
O -0.919 1.750 1.064
C -2.168 2.369 1.043
Br 2.141 2.242 -1.507
H 1.481 2.175 0.880
N -0.614 0.188 -0.713
C 1.491 0.060 0.248
H -2.473 2.537 2.071
O -3.196 1.368 -1.129
H 1.110 -0.420 -1.796
H -4.026 -0.606 1.060
H 2.402 -2.521 -1.558
H 3.893 -2.203 0.364
C 0.624 -0.582 -0.826
H -2.409 -0.551 0.495
C 0.540 -2.074 -0.573
H -1.166 0.230 -1.557
N 2.857 -0.397 0.283
O -4.729 1.832 0.758
H 3.317 -0.139 -0.584
N -3.173 -0.073 0.964
C 1.975 -2.613 -0.556
C -0.307 1.523 -0.210
H -0.054 -2.580 -1.335
S -3.462 1.379 0.281
H 1.037 -0.189 1.217
C 1.204 1.533 0.053
H 1.978 -3.675 -0.306
H 2.525 -2.072 1.456
H -0.627 2.304 -0.898
H 0.057 -2.245 0.393
C 2.863 -1.857 0.439
H -2.169 3.308 0.481